Bond strengths of O=CCC(=O)Nc1cccc([N+](=O)[O-])c1 (computed, gas phase, 298.15 K, machine-learned potential, ±0.6 kcal/mol)

bond	radicals formed	bond dissociation enthalpy (kcal/mol)
C-C	[CH]=O (formyl radical) + [CH2]C(=O)Nc1cccc([N+](=O)[O-])c1	80.1
C-C	[CH2]C=O + O=[C]Nc1cccc([N+](=O)[O-])c1	81.8
C-N	O=[C]CC=O + [NH]c1cccc([N+](=O)[O-])c1	87.8
C-N	[NH]C(=O)CC=O + O=[N+]([O-])c1c[c]ccc1	113.3
C-H	O=[C]CC(=O)Nc1cccc([N+](=O)[O-])c1 + [H] (hydrogen atom)	91.0
C-H	O=C[CH]C(=O)Nc1cccc([N+](=O)[O-])c1 + [H] (hydrogen atom)	89.9
N-H	O=CCC(=O)[N]c1cccc([N+](=O)[O-])c1 + [H] (hydrogen atom)	101.6
C-H	O=CCC(=O)Nc1[c]ccc([N+](=O)[O-])c1 + [H] (hydrogen atom)	113.7
C-H	O=CCC(=O)Nc1c[c]cc([N+](=O)[O-])c1 + [H] (hydrogen atom)	113.4
C-H	O=CCC(=O)Nc1cc[c]c([N+](=O)[O-])c1 + [H] (hydrogen atom)	116.2
C-H	O=CCC(=O)Nc1[c]c([N+](=O)[O-])ccc1 + [H] (hydrogen atom)	116.4
C-N	O=CCC(=O)Nc1c[c]ccc1 + O=[N+][O-]	73.4